Calculated tautomeric equilibria (isolated molecules, 298.15 K, from a machine-learned potential, ±0.5 kcal/mol)

tautomer A: tautomer B | ΔH (A to B) (kcal/mol) | ΔG (A to B) (kcal/mol) | B at equilibrium (%)
- C=CCNC(=O)C(N)C(F)(F)F: C=CCN=C(O)C(N)C(F)(F)F | 13.7 | 14.1 | <1
- C=CCNC(=O)C(N)C(F)(F)F: C=CCNC(O)C(=N)C(F)(F)F | 26.3 | 26.1 | <1
- C=CCNC(=O)C(N)C(F)(F)F: C=CCNC(O)=C(N)C(F)(F)F | 17.8 | 18.1 | <1